## Computed bonds broken and formed (gas phase, 298.15 K, bond dissociation enthalpies in kcal/mol, ±0.4 kcal/mol)

C[SiH2]C=O + F (hydrogen fluoride) -> C[SiH2]F + C=O (formaldehyde)
Broken: Si-C in C[SiH2]C=O 71.8, F-H in F (hydrogen fluoride) 136.3
Formed: Si-F in C[SiH2]F 155.9, C-H in C=O (formaldehyde) 88.1
ΔH = 208.1 - 244.0 = -35.9 kcal/mol